Isomers of C5H11N3O3S (calculated, isolated molecules, 298.15 K, ±0.01 eV):

isomer                            ΔH relative to the lowest isomer listed (eV)
C[S@@](=O)CNC(=O)[C@@H](N)C(N)=O  0.006
C[S@@](=O)CNC(=O)[C@H](N)C(N)=O   0.000